Distorted molecules, calculated positions (Å), displacements from the relaxed shape (Å), forces (eV/Å, ±0.009) and work on the way back, half of force times distance (eV). Atoms in the order of the SMILES, hydrogens last

CC(=O)OC[C@H](C)CN

atom,x (Å),y (Å),z (Å),dx (Å),dy (Å),dz (Å),Fx (eV/Å),Fy (eV/Å),Fz (eV/Å),work (eV)
C1,1.510,-2.538,0.837,0.026,0.046,-0.016,-0.420,-1.851,0.391,0.051
C2,0.435,-1.816,0.083,0.011,0.033,-0.005,0.140,-1.000,0.520,0.017
O3,-0.732,-2.117,0.086,0.015,0.024,0.006,-0.225,-0.012,0.024,0.002
O4,0.961,-0.818,-0.589,0.008,-0.001,-0.005,-0.074,0.926,-0.511,-0.001
C5,0.038,-0.016,-1.343,-0.013,-0.018,0.017,1.866,1.476,-1.218,0.036
C6,-0.319,1.284,-0.658,-0.028,-0.006,-0.029,2.252,-0.398,2.048,0.060
C7,0.946,2.112,-0.309,-0.018,0.030,-0.023,0.914,-2.565,0.459,0.052
C8,-1.134,1.071,0.608,0.005,0.024,-0.007,0.022,-2.493,-1.019,0.026
N9,-2.383,0.384,0.289,0.027,-0.028,0.010,-1.145,1.955,0.559,0.040
H10,2.300,-2.910,0.155,0.018,-0.021,-0.026,-0.387,0.483,0.405,0.014
H11,1.923,-1.871,1.585,0.008,0.047,-0.014,0.243,0.025,0.016,-0.001
H12,1.054,-3.441,1.349,0.009,0.007,0.012,0.532,1.190,-0.562,-0.003
H13,0.593,0.218,-2.296,-0.003,-0.005,-0.021,-0.553,-0.249,0.905,0.008
H14,-0.832,-0.542,-1.582,0.009,0.029,0.015,-1.200,-1.068,-0.272,0.023
H15,-0.871,1.837,-1.333,0.036,-0.027,-0.007,-1.434,1.055,-1.447,0.035
H16,0.707,3.018,0.166,0.003,-0.018,-0.005,-0.423,1.285,0.443,0.013
H17,1.573,2.286,-1.178,0.016,0.000,0.000,-0.040,0.139,-0.139,0.000
H18,1.591,1.529,0.430,-0.002,-0.001,0.017,-0.800,0.668,-0.920,0.007
H19,-0.570,0.477,1.334,-0.023,-0.003,-0.012,0.393,0.193,0.052,0.005
H20,-1.357,1.984,1.045,-0.009,-0.032,-0.024,-0.416,1.789,0.794,0.036
H21,-2.282,-0.585,0.162,-0.011,-0.001,-0.005,0.357,-1.271,0.021,0.001
H22,-3.067,0.553,1.034,0.000,0.022,-0.003,0.399,-0.280,-0.546,0.002

Sum of the work: 0.425 eV. Energy above the relaxed shape: 0.423 eV

C#CCCC(=O)/C=C/CC(=O)O

atom,x (Å),y (Å),z (Å),dx (Å),dy (Å),dz (Å),Fx (eV/Å),Fy (eV/Å),Fz (eV/Å),work (eV)
C1,0.866,3.591,3.146,0.002,-0.020,0.019,0.686,1.131,0.271,0.008
C2,0.174,2.637,2.970,0.004,-0.005,0.030,-0.428,-0.867,-0.521,0.007
C3,-0.606,1.461,2.660,0.052,-0.006,-0.022,-2.879,0.088,1.647,0.093
C4,-0.370,0.863,1.317,0.003,-0.016,0.013,0.333,0.687,-0.993,0.011
C5,-1.269,-0.313,1.040,-0.014,0.001,0.032,0.872,-0.878,-1.692,0.034
O6,-2.082,-0.734,1.822,0.009,-0.037,0.017,-0.494,0.048,0.575,-0.002
C7,-1.085,-1.051,-0.291,0.006,-0.024,-0.012,1.210,1.678,-0.054,0.016
C8,-0.155,-0.684,-1.240,0.043,0.013,-0.025,-2.459,-1.167,1.716,0.082
C9,-0.097,-1.416,-2.530,-0.044,0.014,-0.023,2.830,-1.102,1.018,0.082
C10,1.394,-1.864,-2.806,0.016,-0.052,-0.021,-1.760,2.237,1.133,0.084
O11,2.336,-1.449,-2.182,0.000,-0.005,-0.021,0.129,-0.486,-0.134,-0.003
O12,1.452,-2.619,-3.873,-0.012,0.005,-0.018,1.263,-1.095,-0.914,0.002
H13,1.436,4.464,3.332,-0.035,0.002,0.028,0.088,0.056,0.025,0.001
H14,-0.487,0.723,3.473,-0.009,0.009,0.026,0.111,0.145,-0.458,0.006
H15,-1.744,1.722,2.741,-0.032,-0.010,-0.017,1.934,-0.304,-0.142,0.028
H16,-0.538,1.648,0.534,-0.010,0.014,0.003,0.139,-0.680,0.495,0.005
H17,0.679,0.563,1.225,0.006,-0.013,-0.003,-0.129,-0.096,-0.139,0.000
H18,-1.793,-1.856,-0.416,-0.034,0.014,-0.003,0.079,-0.187,-0.186,0.002
H19,0.480,0.157,-1.042,0.003,0.020,0.020,0.334,0.132,-0.196,0.000
H20,-0.655,-2.336,-2.536,0.017,-0.011,0.000,-0.635,-0.054,0.005,0.005
H21,-0.358,-0.781,-3.322,0.015,0.020,0.021,-0.525,0.712,-1.333,0.011
H22,2.409,-2.808,-3.995,0.006,0.006,-0.016,-0.699,0.002,-0.124,0.001

Sum of the work: 0.473 eV. Energy above the relaxed shape: 0.486 eV

CC(C)c1nccc(C#N)n1

atom,x (Å),y (Å),z (Å),dx (Å),dy (Å),dz (Å),Fx (eV/Å),Fy (eV/Å),Fz (eV/Å),work (eV)
C1,1.619,-0.442,1.762,0.017,0.007,-0.020,-0.717,-0.740,0.336,0.012
C2,0.545,-1.081,0.836,-0.023,-0.009,-0.012,0.997,-0.185,-0.488,0.008
C3,-0.601,-1.717,1.629,-0.035,0.000,-0.012,1.697,0.037,0.380,0.032
C4,0.031,-0.015,-0.112,0.010,0.017,-0.022,0.293,-1.167,0.481,0.014
N5,-0.599,1.003,0.482,0.030,-0.002,0.022,0.085,0.073,-0.687,0.006
C6,-1.077,1.914,-0.355,0.034,-0.009,0.014,-1.237,1.499,0.447,0.025
C7,-0.950,1.846,-1.736,0.011,0.007,0.011,0.120,0.434,-0.422,0.000
C8,-0.244,0.749,-2.205,0.027,0.021,0.003,-0.722,0.161,-0.675,0.009
C9,-0.089,0.568,-3.631,-0.029,0.022,-0.006,0.067,0.197,2.022,0.005
N10,0.126,0.442,-4.743,0.039,0.000,0.024,0.216,-0.206,-2.089,0.021
N11,0.220,-0.215,-1.430,-0.005,-0.003,-0.031,0.204,0.042,0.950,0.015
H12,1.157,0.328,2.374,0.017,-0.001,-0.013,-0.059,0.067,0.052,0.001
H13,2.035,-1.201,2.432,0.025,0.008,-0.015,-0.144,0.052,-0.087,0.001
H14,2.449,0.001,1.242,0.023,0.009,0.019,0.223,0.159,-0.509,0.002
H15,1.027,-1.864,0.206,-0.021,-0.039,-0.017,-0.299,0.574,0.398,0.011
H16,-1.295,-2.171,0.977,0.005,0.007,-0.004,-0.970,-0.364,-0.675,0.002
H17,-1.044,-0.974,2.250,0.028,-0.007,0.001,-0.636,0.539,0.379,0.011
H18,-0.204,-2.495,2.285,-0.034,-0.009,-0.016,0.041,0.035,-0.070,0.000
H19,-1.657,2.751,0.109,-0.022,-0.005,0.027,0.658,-0.766,-0.461,0.012
H20,-1.338,2.593,-2.448,0.014,0.008,-0.028,0.183,-0.444,0.719,0.011

Sum of the work: 0.197 eV. Energy above the relaxed shape: 0.201 eV